Electron affinities of radicals (computed, gas phase, 298.15 K, machine-learned potential, ±0.018 eV)

radical: anion, electron affinity (eV)
O=C[C]1C=CC1: O=C[C-]1C=CC1, 1.630